Computed proton affinities (gas phase, 298.15 K, ±1.9 kJ/mol)

**CC(C#N)CN(C)C**

ion formed: atom, proton affinity (kJ/mol)
- CC(C#N)C[NH+](C)C: N, 938.0
- CC(C#[NH+])CN(C)C: N, 826.4

**CC(C#N)CS**

- CC(C#[NH+])CS: N, 799.8
- CC(C#N)C[SH2+]: S, 768.4

**CC(C)C(=O)N=[N+]=[N-]**

- CC(C)C(=[OH+])N=[N+]=[N-]: O, 822.4